Enthalpies of homolysis (calculated, isolated molecules, 298.15 K, some bonds left out, machine-learned potential, ±2 kJ/mol)

CC(=O)C1(N)CC(C)N1C(=O)O

{"bond": "C-C", "radicals_formed": "acetyl radical, C[C]=O + CC1C[C](N)N1C(=O)O", "enthalpy_of_homolysis_kj_per_mol": 326.6}
{"bond": "C-C", "radicals_formed": "methyl radical, [CH3] + CC1CC(N)([C]=O)N1C(=O)O", "enthalpy_of_homolysis_kj_per_mol": 359.9}
{"bond": "C-C", "radicals_formed": "CC(=O)C1(N)C[CH]N1C(=O)O + methyl radical, [CH3]", "enthalpy_of_homolysis_kj_per_mol": 374.3}
{"bond": "C-H", "radicals_formed": "C[C]1CC(N)(C(C)=O)N1C(=O)O + hydrogen atom, [H]", "enthalpy_of_homolysis_kj_per_mol": 401.2}
{"bond": "C-H", "radicals_formed": "[CH2]C(=O)C1(N)CC(C)N1C(=O)O + hydrogen atom, [H]", "enthalpy_of_homolysis_kj_per_mol": 401.9}
{"bond": "C-N", "radicals_formed": "CC(=O)C1(N)CC(C)[N]1 + O=[C]O", "enthalpy_of_homolysis_kj_per_mol": 414.2}
{"bond": "C-H", "radicals_formed": "[CH2]C1CC(N)(C(C)=O)N1C(=O)O + hydrogen atom, [H]", "enthalpy_of_homolysis_kj_per_mol": 427.6}
{"bond": "N-H", "radicals_formed": "CC(=O)C1([NH])CC(C)N1C(=O)O + hydrogen atom, [H]", "enthalpy_of_homolysis_kj_per_mol": 430.4}
{"bond": "C-H", "radicals_formed": "CC(=O)C1(N)[CH]C(C)N1C(=O)O + hydrogen atom, [H]", "enthalpy_of_homolysis_kj_per_mol": 431.9}
{"bond": "C-O", "radicals_formed": "CC(=O)C1(N)CC(C)N1[C]=O + hydroxyl radical, [OH]", "enthalpy_of_homolysis_kj_per_mol": 457.1}
{"bond": "O-H", "radicals_formed": "CC(=O)C1(N)CC(C)N1C([O])=O + hydrogen atom, [H]", "enthalpy_of_homolysis_kj_per_mol": 463.1}

CC(=O)C1(N)N(C)CCN1C#N

{"bond": "C-N", "radicals_formed": "CC(=O)[C]1N(C)CCN1C#N + amino radical, [NH2]", "enthalpy_of_homolysis_kj_per_mol": 303.2}
{"bond": "C-C", "radicals_formed": "acetyl radical, C[C]=O + CN1CCN(C#N)[C]1N", "enthalpy_of_homolysis_kj_per_mol": 322.3}
{"bond": "C-N", "radicals_formed": "CC(=O)C1(N)[N]CCN1C#N + methyl radical, [CH3]", "enthalpy_of_homolysis_kj_per_mol": 334.5}
{"bond": "C-C", "radicals_formed": "methyl radical, [CH3] + CN1CCN(C#N)C1(N)[C]=O", "enthalpy_of_homolysis_kj_per_mol": 348.5}
{"bond": "C-H", "radicals_formed": "CC(=O)C1(N)N(C)[CH]CN1C#N + hydrogen atom, [H]", "enthalpy_of_homolysis_kj_per_mol": 385.5}
{"bond": "C-H", "radicals_formed": "[CH2]N1CCN(C#N)C1(N)C(C)=O + hydrogen atom, [H]", "enthalpy_of_homolysis_kj_per_mol": 392.7}
{"bond": "C-H", "radicals_formed": "CC(=O)C1(N)N(C#N)[CH]CN1C + hydrogen atom, [H]", "enthalpy_of_homolysis_kj_per_mol": 396.0}
{"bond": "C-H", "radicals_formed": "[CH2]C(=O)C1(N)N(C)CCN1C#N + hydrogen atom, [H]", "enthalpy_of_homolysis_kj_per_mol": 401.8}
{"bond": "N-H", "radicals_formed": "CC(=O)C1([NH])N(C)CCN1C#N + hydrogen atom, [H]", "enthalpy_of_homolysis_kj_per_mol": 437.4}
{"bond": "C-N", "radicals_formed": "CC(=O)C1(N)[N]CCN1C + [C]#N", "enthalpy_of_homolysis_kj_per_mol": 449.7}

CC(=O)C1(NC=O)CC1

{"bond": "C-C", "radicals_formed": "methyl radical, [CH3] + O=[C]C1(NC=O)CC1", "enthalpy_of_homolysis_kj_per_mol": 360.8}
{"bond": "C-C", "radicals_formed": "acetyl radical, C[C]=O + O=CN[C]1CC1", "enthalpy_of_homolysis_kj_per_mol": 371.2}
{"bond": "C-N", "radicals_formed": "CC(=O)C1([NH])CC1 + formyl radical, [CH]=O", "enthalpy_of_homolysis_kj_per_mol": 381.6}
{"bond": "C-H", "radicals_formed": "CC(=O)C1(N[C]=O)CC1 + hydrogen atom, [H]", "enthalpy_of_homolysis_kj_per_mol": 394.5}
{"bond": "C-H", "radicals_formed": "[CH2]C(=O)C1(NC=O)CC1 + hydrogen atom, [H]", "enthalpy_of_homolysis_kj_per_mol": 404.8}
{"bond": "C-N", "radicals_formed": "CC(=O)[C]1CC1 + [NH]C=O", "enthalpy_of_homolysis_kj_per_mol": 431.8}
{"bond": "N-H", "radicals_formed": "CC(=O)C1([N]C=O)CC1 + hydrogen atom, [H]", "enthalpy_of_homolysis_kj_per_mol": 441.6}
{"bond": "C-H", "radicals_formed": "CC(=O)C1(NC=O)[CH]C1 + hydrogen atom, [H]", "enthalpy_of_homolysis_kj_per_mol": 463.2}